**Geometry, computed (isolated molecules, Å, at the energy minimum)**

**CC(=O)NN1CCO[C@@H](Cl)C1, C6H11ClN2O2**

Rotational constants (GHz): 2.014, 0.540, 0.492

22
CC(=O)NN1CCO[C@@H](Cl)C1 C6H11ClN2O2
C -2.843 1.911 -0.629
C -1.574 1.105 -0.756
O -1.103 0.780 -1.830
N -1.010 0.751 0.434
N 0.130 -0.042 0.568
C 1.332 0.587 0.024
C 2.508 -0.283 0.411
O 2.354 -1.611 -0.089
C 1.179 -2.214 0.307
Cl 1.217 -2.630 2.078
C -0.048 -1.374 0.002
H -2.843 2.675 -1.401
H -3.691 1.251 -0.805
H -2.956 2.377 0.347
H -1.439 1.025 1.299
H 1.272 0.696 -1.063
H 1.440 1.570 0.480
H 2.609 -0.320 1.497
H 3.428 0.089 -0.029
H 1.126 -3.171 -0.199
H -0.159 -1.337 -1.087
H -0.929 -1.833 0.444

**CC(=O)NN1CCO[C@@H](F)C1, C6H11FN2O2**

Rotational constants (GHz): 2.501, 0.640, 0.600

22
CC(=O)NN1CCO[C@@H](F)C1 C6H11FN2O2
C -0.491 2.276 -2.581
C -0.421 1.035 -1.726
O -0.877 -0.036 -2.080
N 0.177 1.219 -0.514
N 0.306 0.235 0.468
C 1.158 -0.878 0.055
C 1.363 -1.753 1.271
O 0.114 -2.244 1.761
C -0.775 -1.237 2.067
F -0.329 -0.544 3.184
C -0.988 -0.256 0.932
H -1.507 2.663 -2.548
H 0.194 3.056 -2.256
H -0.268 1.998 -3.607
H 0.529 2.123 -0.257
H 0.708 -1.451 -0.761
H 2.116 -0.475 -0.273
H 1.947 -2.635 1.024
H 1.866 -1.192 2.060
H -1.710 -1.720 2.344
H -1.573 0.585 1.298
H -1.539 -0.767 0.137